Calculated tautomers (isolated molecules, 298.15 K, ±0.02 eV)

tautomer A: tautomer B, ΔH (A to B) (eV), ΔG (A to B) (eV), B at equilibrium (%)
OCN1CCC(O)C=C1O: O=C1CC(O)CCN1CO, -0.988, -0.984, >99
OC1=CC(O)CCN1Cc1ccccc1: O=C1CC(O)CCN1Cc1ccccc1, -0.956, -0.954, >99